**Computed vibrations of Br[C@]12CCCC[C@H]1[C@@H]1CCC[C@@H]1S2, C11H17BrS (gas phase, harmonic)**

Vibrational wavenumbers, cm⁻¹: 77, 110, 139, 158, 188, 216, 244, 279, 298, 321, 333, 370, 447, 473, 494, 517, 604, 612, 658, 702, 734, 799, 859, 864, 873, 904, 909, 925, 934, 969, 973, 998, 1035, 1040, 1056, 1072, 1098, 1113, 1140, 1150, 1162, 1178, 1201, 1220, 1240, 1264, 1276, 1288, 1309, 1311, 1317, 1336, 1341, 1349, 1350, 1365, 1374, 1386, 1388, 1394, 1482, 1486, 1494, 1496, 1497, 1504, 1514, 3020, 3025, 3034, 3042, 3043, 3044, 3047, 3063, 3067, 3075, 3078, 3081, 3090, 3099, 3101, 3116, 3124
Zero-point energy: 7.151 eV
Entropy at 298.15 K (vibrations below 60 cm^-1 counted as 60): 448.4 J/(mol K)
Rotational constants (GHz): 0.714, 0.531, 0.406